**Calculated conformers (isolated molecules, atoms numbered as in the SMILES, hydrogens last, ±0.1 kcal/mol)**

CN(C)[C@]1(C[C@H](O)Br)CO[C@@](N)(S)S1:

conformer,shape,energy above the lowest (kcal/mol)
1,C1-N2-C4-C5 170°; N2-C4-C5-C6 -51°; C4-C5-C6-O7 51°; C5-C6-O7-H24 -39°; O10-C11-N12-H27 -60°; hydrogen bond O7-H···N2 1.85 Å,0.00
2,C1-N2-C4-C5 -59°; N2-C4-C5-C6 -51°; C4-C5-C6-O7 -67°; C5-C6-O7-H24 174°; O10-C11-N12-H27 67°,0.53
3,C1-N2-C4-C5 175°; N2-C4-C5-C6 -51°; C4-C5-C6-O7 -67°; C5-C6-O7-H24 175°; O10-C11-N12-H27 59°,2.08
4,C1-N2-C4-C5 179°; N2-C4-C5-C6 58°; C4-C5-C6-O7 -8°; C5-C6-O7-H24 -29°; O10-C11-N12-H27 175°; hydrogen bond O7-H···N2 1.81 Å,2.89

CN(C)[C@]1(C[C@@H](O)Br)CO[C@@](N)(S)S1:

conformer,shape,energy above the lowest (kcal/mol)
1,C1-N2-C4-C5 177°; N2-C4-C5-C6 -172°; C4-C5-C6-O7 86°; C5-C6-O7-H24 -174°; O10-C11-N12-H27 -56°,0.00
2,C1-N2-C4-C5 71°; N2-C4-C5-C6 47°; C4-C5-C6-O7 -54°; C5-C6-O7-H24 42°; O10-C11-N12-H27 176°; hydrogen bond O7-H···N2 1.83 Å,0.52
3,C1-N2-C4-C5 171°; N2-C4-C5-C6 -61°; C4-C5-C6-O7 -46°; C5-C6-O7-H24 -175°; O10-C11-N12-H27 -63°,0.63
4,C1-N2-C4-C5 -61°; N2-C4-C5-C6 -54°; C4-C5-C6-O7 93°; C5-C6-O7-H24 -174°; O10-C11-N12-H27 74°,0.75
5,C1-N2-C4-C5 -63°; N2-C4-C5-C6 -61°; C4-C5-C6-O7 -46°; C5-C6-O7-H24 -176°; O10-C11-N12-H27 73°,2.13

CSC1=C[C@H](Br)C1:

conformer,shape,energy above the lowest (kcal/mol)
1,C1-S2-C3-C4 0°,0.00
2,C1-S2-C3-C4 159°,1.72